Computed reaction enthalpies from bond strengths (gas phase, 298.15 K, bond dissociation enthalpies in kJ/mol, ±2 kJ/mol):

C=Cc1ccc2nc(SC)[nH]c2c1 + water (O) → C=Cc1ccc2nc(O)[nH]c2c1 + methanethiol (CS): ΔH 16.9 kJ/mol
  broken: C-S in C=Cc1ccc2nc(SC)[nH]c2c1 386.3, O-H in water (O) 496.4
  formed: C-O in C=Cc1ccc2nc(O)[nH]c2c1 505.5, S-H in methanethiol (CS) 360.3

C=Cc1ccc2nc([N+](=O)[O-])[nH]c2c1 + ammonia (N) → Nc1ccc2nc([N+](=O)[O-])[nH]c2c1 + ethylene (C=C): ΔH 35.6 kJ/mol
  broken: C-C in C=Cc1ccc2nc([N+](=O)[O-])[nH]c2c1 487.6, N-H in ammonia (N) 448.6
  formed: C-N in Nc1ccc2nc([N+](=O)[O-])[nH]c2c1 438.5, C-H in ethylene (C=C) 462.1